Bond lengths and angles (calculated, gas phase, atoms numbered as in the SMILES, hydrogens last)

**C/C=C\C=C/c1ccco1**

| bond | length (Å) |
| --- | --- |
| C1-C2 | 1.495 |
| C2=C3 | 1.346 |
| C3-C4 | 1.450 |
| C4=C5 | 1.351 |
| C5-C6 | 1.441 |
| C6:C7 | 1.367 |
| C7:C8 | 1.427 |
| C8:C9 | 1.355 |
| C9:O10 | 1.359 |
| O10:C6 | 1.366 |

| angle | value (degrees) |
| --- | --- |
| C1-C2-C3 | 127.5 |
| C2-C3-C4 | 125.0 |
| C3-C4-C5 | 127.3 |
| C4-C5-C6 | 130.0 |
| C5-C6-C7 | 129.6 |
| C5-C6-O10 | 121.0 |
| C7-C6-O10 | 109.4 |
| C6-C7-C8 | 106.8 |
| C7-C8-C9 | 105.9 |
| C8-C9-O10 | 110.8 |
| C9-O10-C6 | 107.1 |

**C/C=C\C=C\c1ccco1**

| bond | length (Å) |
| --- | --- |
| C1-C2 | 1.495 |
| C2=C3 | 1.344 |
| C3-C4 | 1.448 |
| C4=C5 | 1.347 |
| C5-C6 | 1.438 |
| C6:C7 | 1.365 |
| C7:C8 | 1.428 |
| C8:C9 | 1.355 |
| C9:O10 | 1.360 |
| O10:C6 | 1.364 |

| angle | value (degrees) |
| --- | --- |
| C1-C2-C3 | 126.8 |
| C2-C3-C4 | 126.4 |
| C3-C4-C5 | 122.1 |
| C4-C5-C6 | 125.1 |
| C5-C6-C7 | 131.7 |
| C5-C6-O10 | 118.6 |
| C7-C6-O10 | 109.7 |
| C6-C7-C8 | 106.6 |
| C7-C8-C9 | 105.9 |
| C8-C9-O10 | 110.8 |
| C9-O10-C6 | 107.0 |

**C/C=C/C=C/c1ccncc1**

| bond | length (Å) |
| --- | --- |
| C1-C2 | 1.492 |
| C2=C3 | 1.341 |
| C3-C4 | 1.447 |
| C4=C5 | 1.345 |
| C5-C6 | 1.462 |
| C6:C7 | 1.396 |
| C7:C8 | 1.389 |
| C8:N9 | 1.334 |
| N9:C10 | 1.338 |
| C10:C11 | 1.386 |
| C11:C6 | 1.398 |

| angle | value (degrees) |
| --- | --- |
| C1-C2-C3 | 124.5 |
| C2-C3-C4 | 123.5 |
| C3-C4-C5 | 123.4 |
| C4-C5-C6 | 126.1 |
| C5-C6-C7 | 119.7 |
| C5-C6-C11 | 123.9 |
| C7-C6-C11 | 116.5 |
| C6-C7-C8 | 119.8 |
| C7-C8-N9 | 123.9 |
| C8-N9-C10 | 116.2 |
| N9-C10-C11 | 124.3 |
| C10-C11-C6 | 119.4 |

**C/C=C\C=C\c1ccncc1**

| bond | length (Å) |
| --- | --- |
| C1-C2 | 1.494 |
| C2=C3 | 1.343 |
| C3-C4 | 1.448 |
| C4=C5 | 1.345 |
| C5-C6 | 1.461 |
| C6:C7 | 1.395 |
| C7:C8 | 1.389 |
| C8:N9 | 1.334 |
| N9:C10 | 1.338 |
| C10:C11 | 1.386 |
| C11:C6 | 1.398 |

| angle | value (degrees) |
| --- | --- |
| C1-C2-C3 | 127.0 |
| C2-C3-C4 | 126.2 |
| C3-C4-C5 | 122.4 |
| C4-C5-C6 | 126.2 |
| C5-C6-C7 | 119.5 |
| C5-C6-C11 | 124.0 |
| C7-C6-C11 | 116.5 |
| C6-C7-C8 | 119.8 |
| C7-C8-N9 | 123.8 |
| C8-N9-C10 | 116.3 |
| N9-C10-C11 | 124.3 |
| C10-C11-C6 | 119.4 |